# Computed proton affinities (isolated molecules, 298.15 K, from a machine-learned potential, ±2 kJ/mol)

## C#CC=CC(OC=C)SC

ion formed: atom | proton affinity (kJ/mol)
C#CC=CC(OC=C)[SH+]C: S | 844.2

## C#CC=CC(OC=C)c1ccncc1

C#CC=CC(OC=C)c1cc[nH+]cc1: N | 954.8
C#CC=CC([OH+]C=C)c1ccncc1: O | 784.9

## C#CC=CCOC=C

C#CC=CC[OH+]C=C: O | 804.2

## C#CCC(C=CN)OC=C

C#CCC(C=C[NH3+])OC=C: N | 900.3

## C#CCC(C=CNC(C)=O)OC=C

C#CCC(C=CNC(C)=[OH+])OC=C: O | 902.6

## C#CCC(C=COc1ccccc1)OC=C

C#CCC(C=C[OH+]c1ccccc1)OC=C: O | 838.1
C#CCC(C=COc1ccccc1)[OH+]C=C: O | 835.4

## C#CCC=CC(OC=C)c1ccc(N)cc1

C#CCC=CC(OC=C)c1ccc([NH3+])cc1: N | 888.3

## C=CC=CC(C=O)OC=C

C=CC=CC(C=[OH+])OC=C: O | 821.1
C=CC=CC(C=O)[OH+]C=C: O | 811.4

## C=CC=CC(OC=C)S(C)=O

C=CC=CC(OC=C)S(C)=[OH+]: O | 906.4

## C=CC=CC(OC=C)[Si](C)(C)C

C=CC=CC([OH+]C=C)[Si](C)(C)C: O | 827.2

## C=CCC(C=Cc1ccc(OC)cc1)OC=C

C=CCC(C=Cc1ccc(OC)cc1)[OH+]C=C: O | 858.2
C=CCC(C=Cc1ccc([OH+]C)cc1)OC=C: O | 795.0